## Bond strengths (calculated, isolated molecules, 298.15 K, from a machine-learned potential, ±0.6 kcal/mol)

### Nc1cccc(S(=O)(=O)NCBr)c1

bond: radicals formed; bond dissociation enthalpy (kcal/mol)
C-Br: [CH2]NS(=O)(=O)c1cccc(N)c1 + [Br] (bromine atom); 66.6
N-S: Nc1cccc([S](=O)=O)c1 + [NH]CBr; 74.2
C-S: Nc1c[c]ccc1 + O=[S](=O)NCBr; 86.5
C-N: [NH]S(=O)(=O)c1cccc(N)c1 + [CH2]Br; 89.8
N-H: [NH]c1cccc(S(=O)(=O)NCBr)c1 + [H] (hydrogen atom); 92.7
C-H: Nc1cccc(S(=O)(=O)N[CH]Br)c1 + [H] (hydrogen atom); 98.0
N-H: Nc1cccc(S(=O)(=O)[N]CBr)c1 + [H] (hydrogen atom); 105.4
C-N: [NH2] (amino radical) + O=S(=O)(NCBr)c1c[c]ccc1; 105.4
C-H: Nc1c[c]cc(S(=O)(=O)NCBr)c1 + [H] (hydrogen atom); 113.0
C-H: Nc1[c]ccc(S(=O)(=O)NCBr)c1 + [H] (hydrogen atom); 113.6
C-H: Nc1cc[c]c(S(=O)(=O)NCBr)c1 + [H] (hydrogen atom); 115.3
C-H: Nc1[c]c(S(=O)(=O)NCBr)ccc1 + [H] (hydrogen atom); 115.3

### Nc1cccc(S(=O)(=O)NCC2CC2)c1

N-S: Nc1cccc([S](=O)=O)c1 + [NH]CC1CC1; 74.9
C-S: Nc1c[c]ccc1 + O=[S](=O)NCC1CC1; 85.7
C-N: [NH]S(=O)(=O)c1cccc(N)c1 + [CH2]C1CC1; 87.9
N-H: [NH]c1cccc(S(=O)(=O)NCC2CC2)c1 + [H] (hydrogen atom); 92.6
C-H: Nc1cccc(S(=O)(=O)N[CH]C2CC2)c1 + [H] (hydrogen atom); 93.5
C-C: [CH2]NS(=O)(=O)c1cccc(N)c1 + [CH]1CC1; 95.2
N-H: Nc1cccc(S(=O)(=O)[N]CC2CC2)c1 + [H] (hydrogen atom); 102.0
C-N: [NH2] (amino radical) + O=S(=O)(NCC1CC1)c1c[c]ccc1; 105.3
C-H: Nc1cccc(S(=O)(=O)NC[C]2CC2)c1 + [H] (hydrogen atom); 107.8
C-H: Nc1cccc(S(=O)(=O)NCC2[CH]C2)c1 + [H] (hydrogen atom); 109.5
C-H: Nc1c[c]cc(S(=O)(=O)NCC2CC2)c1 + [H] (hydrogen atom); 112.9
C-H: Nc1[c]ccc(S(=O)(=O)NCC2CC2)c1 + [H] (hydrogen atom); 113.6
C-H: Nc1[c]c(S(=O)(=O)NCC2CC2)ccc1 + [H] (hydrogen atom); 114.9
C-H: Nc1cc[c]c(S(=O)(=O)NCC2CC2)c1 + [H] (hydrogen atom); 115.3

### Nc1cccc(S(=O)(=O)NCC=O)c1

N-S: Nc1cccc([S](=O)=O)c1 + [NH]CC=O; 74.2
C-C: [CH2]NS(=O)(=O)c1cccc(N)c1 + [CH]=O (formyl radical); 78.8
C-H: Nc1cccc(S(=O)(=O)N[CH]C=O)c1 + [H] (hydrogen atom); 80.7
C-N: [NH]S(=O)(=O)c1cccc(N)c1 + [CH2]C=O; 82.4
C-S: Nc1c[c]ccc1 + O=CCN[S](=O)=O; 86.2
C-H: Nc1cccc(S(=O)(=O)NC[C]=O)c1 + [H] (hydrogen atom); 90.3
N-H: [NH]c1cccc(S(=O)(=O)NCC=O)c1 + [H] (hydrogen atom); 92.7
N-H: Nc1cccc(S(=O)(=O)[N]CC=O)c1 + [H] (hydrogen atom); 105.0
C-N: [NH2] (amino radical) + O=CCNS(=O)(=O)c1c[c]ccc1; 105.4
C-H: Nc1c[c]cc(S(=O)(=O)NCC=O)c1 + [H] (hydrogen atom); 112.9
C-H: Nc1[c]ccc(S(=O)(=O)NCC=O)c1 + [H] (hydrogen atom); 113.5
C-H: Nc1[c]c(S(=O)(=O)NCC=O)ccc1 + [H] (hydrogen atom); 115.1
C-H: Nc1cc[c]c(S(=O)(=O)NCC=O)c1 + [H] (hydrogen atom); 115.2

### Nc1cccc(S(=O)(=O)NCF)c1

N-S: Nc1cccc([S](=O)=O)c1 + [NH]CF; 73.6
C-S: Nc1c[c]ccc1 + O=[S](=O)NCF; 86.3
N-H: [NH]c1cccc(S(=O)(=O)NCF)c1 + [H] (hydrogen atom); 92.7
C-N: [NH]S(=O)(=O)c1cccc(N)c1 + [CH2]F; 95.1
C-H: Nc1cccc(S(=O)(=O)N[CH]F)c1 + [H] (hydrogen atom); 99.8
N-H: Nc1cccc(S(=O)(=O)[N]CF)c1 + [H] (hydrogen atom); 105.0
C-N: [NH2] (amino radical) + O=S(=O)(NCF)c1c[c]ccc1; 105.3
C-F: [CH2]NS(=O)(=O)c1cccc(N)c1 + [F] (fluorine atom); 111.7
C-H: Nc1c[c]cc(S(=O)(=O)NCF)c1 + [H] (hydrogen atom); 113.0
C-H: Nc1[c]ccc(S(=O)(=O)NCF)c1 + [H] (hydrogen atom); 113.5
C-H: Nc1[c]c(S(=O)(=O)NCF)ccc1 + [H] (hydrogen atom); 115.1
C-H: Nc1cc[c]c(S(=O)(=O)NCF)c1 + [H] (hydrogen atom); 115.4

### Nc1cccc(S(=O)(=O)NC[N+](=O)[O-])c1

C-N: [CH2]NS(=O)(=O)c1cccc(N)c1 + O=[N+][O-]; 57.8
N-S: Nc1cccc([S](=O)=O)c1 + [NH]C[N+](=O)[O-]; 74.0
C-S: Nc1c[c]ccc1 + O=[N+]([O-])CN[S](=O)=O; 88.2
C-H: Nc1cccc(S(=O)(=O)N[CH][N+](=O)[O-])c1 + [H] (hydrogen atom); 90.5
C-N: [NH]S(=O)(=O)c1cccc(N)c1 + [CH2][N+](=O)[O-]; 91.1
N-H: [NH]c1cccc(S(=O)(=O)NC[N+](=O)[O-])c1 + [H] (hydrogen atom); 93.6
C-N: [NH2] (amino radical) + O=[N+]([O-])CNS(=O)(=O)c1c[c]ccc1; 106.2
N-H: Nc1cccc(S(=O)(=O)[N]C[N+](=O)[O-])c1 + [H] (hydrogen atom); 107.5
C-H: Nc1c[c]cc(S(=O)(=O)NC[N+](=O)[O-])c1 + [H] (hydrogen atom); 113.1
C-H: Nc1[c]ccc(S(=O)(=O)NC[N+](=O)[O-])c1 + [H] (hydrogen atom); 113.7
C-H: Nc1[c]c(S(=O)(=O)NC[N+](=O)[O-])ccc1 + [H] (hydrogen atom); 115.0
C-H: Nc1cc[c]c(S(=O)(=O)NC[N+](=O)[O-])c1 + [H] (hydrogen atom); 115.9

### Nc1cccc(S(=O)(=O)NCc2ccccc2)c1

N-S: Nc1cccc([S](=O)=O)c1 + [NH]Cc1ccccc1; 75.8
C-N: [NH]S(=O)(=O)c1cccc(N)c1 + [CH2]c1ccccc1 (benzyl radical); 78.4
C-H: Nc1cccc(S(=O)(=O)N[CH]c2ccccc2)c1 + [H] (hydrogen atom); 84.8
C-S: Nc1c[c]ccc1 + O=[S](=O)NCc1ccccc1; 86.4
N-H: [NH]c1cccc(S(=O)(=O)NCc2ccccc2)c1 + [H] (hydrogen atom); 92.6
C-C: [CH2]NS(=O)(=O)c1cccc(N)c1 + [c]1ccccc1 (phenyl radical); 99.2
N-H: Nc1cccc(S(=O)(=O)[N]Cc2ccccc2)c1 + [H] (hydrogen atom); 102.6
C-N: [NH2] (amino radical) + O=S(=O)(NCc1ccccc1)c1c[c]ccc1; 105.4
C-H: Nc1cccc(S(=O)(=O)NCc2c[c]ccc2)c1 + [H] (hydrogen atom); 112.6
C-H: Nc1cccc(S(=O)(=O)NCc2cc[c]cc2)c1 + [H] (hydrogen atom); 112.7
C-H: Nc1c[c]cc(S(=O)(=O)NCc2ccccc2)c1 + [H] (hydrogen atom); 112.8
C-H: Nc1cccc(S(=O)(=O)NCc2[c]cccc2)c1 + [H] (hydrogen atom); 113.3
C-H: Nc1[c]ccc(S(=O)(=O)NCc2ccccc2)c1 + [H] (hydrogen atom); 113.4
C-H: Nc1cc[c]c(S(=O)(=O)NCc2ccccc2)c1 + [H] (hydrogen atom); 115.4
C-H: Nc1[c]c(S(=O)(=O)NCc2ccccc2)ccc1 + [H] (hydrogen atom); 115.4

### O=C(O)CNS(=O)(=O)c1cccc(Br)c1

N-S: [NH]CC(=O)O + O=[S](=O)c1cccc(Br)c1; 74.8
C-Br: O=C(O)CNS(=O)(=O)c1c[c]ccc1 + [Br] (bromine atom); 81.9
C-S: O=C(O)CN[S](=O)=O + Brc1c[c]ccc1; 85.1
C-N: [CH2]C(=O)O + [NH]S(=O)(=O)c1cccc(Br)c1; 85.8
C-H: O=C(O)[CH]NS(=O)(=O)c1cccc(Br)c1 + [H] (hydrogen atom); 86.0
C-C: O=[C]O + [CH2]NS(=O)(=O)c1cccc(Br)c1; 87.9
N-H: O=C(O)C[N]S(=O)(=O)c1cccc(Br)c1 + [H] (hydrogen atom); 105.2
C-O: O=[C]CNS(=O)(=O)c1cccc(Br)c1 + [OH] (hydroxyl radical); 110.5
O-H: [O]C(=O)CNS(=O)(=O)c1cccc(Br)c1 + [H] (hydrogen atom); 111.9
C-H: O=C(O)CNS(=O)(=O)c1c[c]cc(Br)c1 + [H] (hydrogen atom); 113.4
C-H: O=C(O)CNS(=O)(=O)c1cc[c]c(Br)c1 + [H] (hydrogen atom); 114.4
C-H: O=C(O)CNS(=O)(=O)c1[c]ccc(Br)c1 + [H] (hydrogen atom); 115.4
C-H: O=C(O)CNS(=O)(=O)c1[c]c(Br)ccc1 + [H] (hydrogen atom); 115.4

### O=C(O)CNS(=O)(=O)c1cccc(C(=O)O)c1

N-S: [NH]CC(=O)O + O=C(O)c1cccc([S](=O)=O)c1; 74.7
C-S: O=C(O)CN[S](=O)=O + O=C(O)c1c[c]ccc1; 85.4
C-N: [CH2]C(=O)O + [NH]S(=O)(=O)c1cccc(C(=O)O)c1; 85.6
C-H: O=C(O)[CH]NS(=O)(=O)c1cccc(C(=O)O)c1 + [H] (hydrogen atom); 86.1
C-C: O=[C]O + [CH2]NS(=O)(=O)c1cccc(C(=O)O)c1; 87.8
N-H: O=C(O)C[N]S(=O)(=O)c1cccc(C(=O)O)c1 + [H] (hydrogen atom); 105.7
C-C: O=C(O)CNS(=O)(=O)c1c[c]ccc1 + O=[C]O; 106.6
C-O: O=[C]c1cccc(S(=O)(=O)NCC(=O)O)c1 + [OH] (hydroxyl radical); 110.2
O-H: [O]C(=O)c1cccc(S(=O)(=O)NCC(=O)O)c1 + [H] (hydrogen atom); 110.4
C-O: O=[C]CNS(=O)(=O)c1cccc(C(=O)O)c1 + [OH] (hydroxyl radical); 110.4
O-H: [O]C(=O)CNS(=O)(=O)c1cccc(C(=O)O)c1 + [H] (hydrogen atom); 111.9
C-H: O=C(O)CNS(=O)(=O)c1c[c]cc(C(=O)O)c1 + [H] (hydrogen atom); 113.7
C-H: O=C(O)CNS(=O)(=O)c1[c]ccc(C(=O)O)c1 + [H] (hydrogen atom); 114.7
C-H: O=C(O)CNS(=O)(=O)c1[c]c(C(=O)O)ccc1 + [H] (hydrogen atom); 115.3
C-H: O=C(O)CNS(=O)(=O)c1cc[c]c(C(=O)O)c1 + [H] (hydrogen atom); 115.3